# Enthalpies of isomers, computed (gas phase, 298.15 K)

## C12H16N6O (±0.8 kcal/mol)

isomer                                               ΔH relative to the lowest isomer listed (kcal/mol)
Cn1ncnc1CCNC(=O)c1ncccc1CN                           0.0
N#C[C@@]12CNCC[C@@H]1N[C@@H](NCc1ncccn1)O2           27.9
NNc1ncnc2ncc(OC[C@@H]3CCCN3)cc12                     35.1
C[C@@H]1CN[C@@]2(C(=O)n3cnnn3)C[C@@H](C#N)C[C@H]2C1  37.9
C(=N\c1n[nH]cc1OCN1CCCC1)/c1ncc[nH]1                 46.8
CN(CCNc1cccnc1)c1nccnc1NO                            59.8

## C12H16O (±0.2 kcal/mol)

isomer                       ΔH relative to the lowest isomer listed (kcal/mol)
COC[C@@H]1CC[C@H]1c1ccccc1   0.0
COC[C@@H]1CC[C@@H]1c1ccccc1  1.2

## C4H5F5O (±0.5 kcal/mol)

isomer                   ΔH relative to the lowest isomer listed (kcal/mol)
O[C@@H](CC(F)(F)F)C(F)F  0.0
FC(F)CCOC(F)(F)F         0.5

## C12H20N4O3S (±0.9 kcal/mol)

isomer                                                   ΔH relative to the lowest isomer listed (kcal/mol)
CNCc1oc(OC)nc1C(=O)N[C@@H]1CCSCNC1                       0.0
CO[C@@H](N[C@@H]1C[C@H]2[C@H](O)S[C@@H]2CCO1)n1ccc(N)n1  22.2